Bonds broken and formed, computed (isolated molecules, 298.15 K, bond dissociation enthalpies in kJ/mol, ±2 kJ/mol)

C#CN1CCOCC1 + hydrogen fluoride (F) -> C#CN1CCOC(F)C1 + hydrogen ([H][H]): ΔH 51.1 kJ/mol
  broken: C-H in C#CN1CCOCC1 407.5, F-H in hydrogen fluoride (F) 570.3
  formed: C-F in C#CN1CCOC(F)C1 491.3, H-H in hydrogen ([H][H]) 435.4